Conformers, computed (gas phase, atoms numbered as in the SMILES, hydrogens last, ±0.1 kcal/mol)

CC(=O)NC[Si](C)(C)[C@@]1([Si](C)(C)C)[C@@H](Cl)CCC[C@H]1N:

{"conformer": "1", "shape": "C1-C2-N4-C5 178°; C2-N4-C5-Si6 -95°; N4-C5-Si6-C7 46°; C5-Si6-C9-Si10 -78°; Si6-C9-Si10-C11 43°; Si6 on C9 axial; Si10 on C9 equatorial; Cl15 on C14 equatorial; N20 on C19 equatorial", "relative_energy_kcal_per_mol": 0.00}
{"conformer": "2", "shape": "C1-C2-N4-C5 -180°; C2-N4-C5-Si6 -95°; N4-C5-Si6-C7 157°; C5-Si6-C9-Si10 -77°; Si6-C9-Si10-C11 42°; Si6 on C9 axial; Si10 on C9 equatorial; Cl15 on C14 equatorial; N20 on C19 equatorial", "relative_energy_kcal_per_mol": 1.35}
{"conformer": "3", "shape": "C1-C2-N4-C5 175°; C2-N4-C5-Si6 -113°; N4-C5-Si6-C7 169°; C5-Si6-C9-Si10 89°; Si6-C9-Si10-C11 -47°; Si6 on C9 axial; Si10 on C9 equatorial; Cl15 on C14 equatorial; N20 on C19 equatorial", "relative_energy_kcal_per_mol": 1.74}
{"conformer": "4", "shape": "C1-C2-N4-C5 -176°; C2-N4-C5-Si6 66°; N4-C5-Si6-C7 3°; C5-Si6-C9-Si10 162°; Si6-C9-Si10-C11 46°", "relative_energy_kcal_per_mol": 2.51}
{"conformer": "5", "shape": "C1-C2-N4-C5 -176°; C2-N4-C5-Si6 82°; N4-C5-Si6-C7 -16°; C5-Si6-C9-Si10 169°; Si6-C9-Si10-C11 -83°; Si6 on C9 axial; Si10 on C9 equatorial; Cl15 on C14 equatorial; N20 on C19 equatorial; hydrogen bond N20-H···O3 2.08 Å", "relative_energy_kcal_per_mol": 2.51}

CC(C)CC(C)(C)c1ncsc1NC(=O)c1cn[nH]c1F:

{"conformer": "1", "shape": "C1-C2-C4-C5 60°; C2-C4-C5-C6 154°; C4-C5-C8-N9 -126°; S11-C12-N13-C14 -4°; C12-N13-C14-O15 -2°", "relative_energy_kcal_per_mol": 0.00}
{"conformer": "2", "shape": "C1-C2-C4-C5 -98°; C2-C4-C5-C6 175°; C4-C5-C8-N9 -7°; S11-C12-N13-C14 8°; C12-N13-C14-O15 0°", "relative_energy_kcal_per_mol": 1.53}
{"conformer": "3", "shape": "C1-C2-C4-C5 60°; C2-C4-C5-C6 168°; C4-C5-C8-N9 -54°; S11-C12-N13-C14 -3°; C12-N13-C14-O15 0°", "relative_energy_kcal_per_mol": 1.57}
{"conformer": "4", "shape": "C1-C2-C4-C5 -78°; C2-C4-C5-C6 56°; C4-C5-C8-N9 122°; S11-C12-N13-C14 -2°; C12-N13-C14-O15 0°", "relative_energy_kcal_per_mol": 3.19}
{"conformer": "5", "shape": "C1-C2-C4-C5 98°; C2-C4-C5-C6 -55°; C4-C5-C8-N9 5°; S11-C12-N13-C14 -3°; C12-N13-C14-O15 -1°", "relative_energy_kcal_per_mol": 3.37}

CC(C)(C)/C=C\C(=O)CC(N)=O:

{"conformer": "1", "shape": "C1-C2-C5-C6 -175°; C5-C6-C7-O8 -9°; C6-C7-C9-C10 -163°; C7-C9-C10-N11 -29°; C9-C10-N11-H26 18°; hydrogen bond N11-H···O8 1.95 Å", "relative_energy_kcal_per_mol": 0.00}
{"conformer": "2", "shape": "C1-C2-C5-C6 65°; C5-C6-C7-O8 -5°; C6-C7-C9-C10 146°; C7-C9-C10-N11 41°; C9-C10-N11-H26 -19°; hydrogen bond N11-H···O8 1.99 Å", "relative_energy_kcal_per_mol": 0.04}
{"conformer": "3", "shape": "C1-C2-C5-C6 -174°; C5-C6-C7-O8 -10°; C6-C7-C9-C10 -140°; C7-C9-C10-N11 -45°; C9-C10-N11-H26 174°; hydrogen bond N11-H···O8 2.01 Å", "relative_energy_kcal_per_mol": 0.07}
{"conformer": "4", "shape": "C1-C2-C5-C6 -55°; C5-C6-C7-O8 -11°; C6-C7-C9-C10 -179°; C7-C9-C10-N11 3°; C9-C10-N11-H26 -179°; hydrogen bond N11-H···O8 1.93 Å", "relative_energy_kcal_per_mol": 0.10}
{"conformer": "5", "shape": "C1-C2-C5-C6 -1°; C5-C6-C7-O8 -103°; C6-C7-C9-C10 -144°; C7-C9-C10-N11 -42°; C9-C10-N11-H26 16°; hydrogen bond N11-H···O8 2.02 Å", "relative_energy_kcal_per_mol": 1.37}

C[S@](=O)/C=C/C=C/C=C\[Si](C)(C)C:

{"conformer": "1", "shape": "C1-S2-C4-C5 119°; C4-C5-C6-C7 180°; C6-C7-C8-C9 -179°; C8-C9-Si10-C11 179°", "relative_energy_kcal_per_mol": 0.00}
{"conformer": "2", "shape": "C1-S2-C4-C5 118°; C4-C5-C6-C7 179°; C6-C7-C8-C9 -179°; C8-C9-Si10-C11 -26°", "relative_energy_kcal_per_mol": 0.53}
{"conformer": "3", "shape": "C1-S2-C4-C5 -120°; C4-C5-C6-C7 -179°; C6-C7-C8-C9 -180°; C8-C9-Si10-C11 -62°", "relative_energy_kcal_per_mol": 1.56}
{"conformer": "4", "shape": "C1-S2-C4-C5 118°; C4-C5-C6-C7 -25°; C6-C7-C8-C9 180°; C8-C9-Si10-C11 -60°", "relative_energy_kcal_per_mol": 2.83}